Bond dissociation enthalpies, calculated (gas phase, 298.15 K, ±2 kJ/mol)

CC(C)(C)c1c(O)cccc1C=O

bond  radicals formed                                   bond dissociation enthalpy (kJ/mol)
C-C   [CH3] (methyl radical) + C[C](C)c1c(O)cccc1C=O    295.7
C-C   C[C](C)C (tert-butyl radical) + O=Cc1[c]c(O)ccc1  368.0
C-O   CC(C)(C)c1[c]cccc1C=O + [OH] (hydroxyl radical)   432.2
C-C   CC(C)(C)c1[c]cccc1O + [CH]=O (formyl radical)     362.1
C-H   [CH2]C(C)(C)c1c(O)cccc1C=O + [H] (hydrogen atom)  409.4
O-H   CC(C)(C)c1c([O])cccc1C=O + [H] (hydrogen atom)    356.3
C-H   CC(C)(C)c1c(O)[c]ccc1C=O + [H] (hydrogen atom)    471.5
C-H   CC(C)(C)c1c(O)c[c]cc1C=O + [H] (hydrogen atom)    473.8
C-H   CC(C)(C)c1c(C=O)[c]ccc1O + [H] (hydrogen atom)    479.0
C-H   CC(C)(C)c1c(O)cccc1[C]=O + [H] (hydrogen atom)    361.0

C=CC(N)=O

bond  radicals formed                     bond dissociation enthalpy (kJ/mol)
C-C   [CH]=C (vinyl radical) + N[C]=O     412.0
C-N   C=C[C]=O + [NH2] (amino radical)    410.8
C-H   [CH]=CC(N)=O + [H] (hydrogen atom)  464.0
C-H   C=[C]C(N)=O + [H] (hydrogen atom)   459.6
N-H   C=CC([NH])=O + [H] (hydrogen atom)  466.7

CC(=O)OCOC(=O)NCC(C)C

bond  radicals formed                                    bond dissociation enthalpy (kJ/mol)
C-C   [CH3] (methyl radical) + CC(C)CNC(=O)OCO[C]=O      395.8
C-O   C[C]=O (acetyl radical) + CC(C)CNC(=O)OC[O]        403.7
C-O   CC([O])=O + [CH2]OC(=O)NCC(C)C                     378.3
C-O   [CH2]OC(C)=O + CC(C)CNC([O])=O                     379.3
C-O   CC(=O)OC[O] + CC(C)CN[C]=O                         405.0
C-N   CC(=O)OCO[C]=O + CC(C)C[NH]                        431.5
C-N   CC(=O)OCOC([NH])=O + [CH2]C(C)C                    413.0
C-C   [CH2]NC(=O)OCOC(C)=O + C[CH]C (isopropyl radical)  347.3
C-C   C[CH]CNC(=O)OCOC(C)=O + [CH3] (methyl radical)     374.0
C-H   [CH2]C(=O)OCOC(=O)NCC(C)C + [H] (hydrogen atom)    412.4
C-H   CC(=O)O[CH]OC(=O)NCC(C)C + [H] (hydrogen atom)     423.4
N-H   CC(=O)OCOC(=O)[N]CC(C)C + [H] (hydrogen atom)      457.5
C-H   CC(=O)OCOC(=O)N[CH]C(C)C + [H] (hydrogen atom)     396.3
C-H   C[C](C)CNC(=O)OCOC(C)=O + [H] (hydrogen atom)      407.9
C-H   [CH2]C(C)CNC(=O)OCOC(C)=O + [H] (hydrogen atom)    426.0

CN(C)CC(=O)N(C)CF

bond  radicals formed                              bond dissociation enthalpy (kJ/mol)
C-N   [CH3] (methyl radical) + C[N]CC(=O)N(C)CF    334.3
C-N   C[N]C + [CH2]C(=O)N(C)CF                     320.0
C-C   [CH2]N(C)C + CN([C]=O)CF                     326.9
C-N   CN(C)C[C]=O + C[N]CF                         382.7
C-N   CN(C)CC(=O)[N]CF + [CH3] (methyl radical)    389.3
C-N   C[N]C(=O)CN(C)C + [CH2]F                     406.1
C-F   [CH2]N(C)C(=O)CN(C)C + [F] (fluorine atom)   459.5
C-H   [CH2]N(C)CC(=O)N(C)CF + [H] (hydrogen atom)  393.8
C-H   CN(C)[CH]C(=O)N(C)CF + [H] (hydrogen atom)   352.1
C-H   [CH2]N(CF)C(=O)CN(C)C + [H] (hydrogen atom)  398.3
C-H   CN(C)CC(=O)N(C)[CH]F + [H] (hydrogen atom)   413.2